Bond lengths and angles (calculated, isolated molecules, atoms numbered as in the SMILES, hydrogens last)

**C#Cc1cc(N)on1**

bond: length (Å)
- C1#C2: 1.205
- C2-C3: 1.424
- C3:C4: 1.420
- C4:C5: 1.360
- C5-N6: 1.371
- C5:O7: 1.338
- O7:N8: 1.403
- N8:C3: 1.316

angle: value (degrees)
- C1-C2-C3: 178.1
- C2-C3-C4: 127.2
- C2-C3-N8: 120.0
- C4-C3-N8: 112.8
- C3-C4-C5: 102.8
- C4-C5-N6: 133.7
- C4-C5-O7: 110.6
- N6-C5-O7: 115.6
- C5-O7-N8: 109.2
- O7-N8-C3: 104.5

**CS(=O)(=O)[C@@H]1C[C@@H](O)[C@@]1(F)CC(=O)[C@@H]1CCC[C@@H]2CCC[C@@H]21**

bond: length (Å)
- C1-S2: 1.764
- S2=O3: 1.433
- S2=O4: 1.434
- S2-C5: 1.780
- C5-C6: 1.550
- C6-C7: 1.537
- C7-O8: 1.394
- C7-C9: 1.543
- C9-F10: 1.388
- C9-C11: 1.513
- C11-C12: 1.522
- C12=O13: 1.214
- C12-C14: 1.509
- C14-C15: 1.523
- C15-C16: 1.523
- C16-C17: 1.523
- C17-C18: 1.527
- C18-C19: 1.528
- C19-C20: 1.541
- C20-C21: 1.547
- C21-C22: 1.540
- C9-C5: 1.547
- C22-C14: 1.543
- C22-C18: 1.536

angle: value (degrees)
- C1-S2-O3: 108.6
- C1-S2-O4: 108.0
- C1-S2-C5: 104.6
- O3-S2-O4: 119.8
- O3-S2-C5: 108.8
- O4-S2-C5: 106.1
- S2-C5-C6: 109.5
- S2-C5-C9: 117.5
- C6-C5-C9: 88.2
- C5-C6-C7: 89.2
- C6-C7-O8: 113.8
- C6-C7-C9: 88.8
- O8-C7-C9: 118.7
- C7-C9-F10: 115.7